**Tautomers (calculated, gas phase, 298.15 K, ±0.014 eV)**

tautomer A	tautomer B	ΔH (A to B) (eV)	ΔG (A to B) (eV)	B at equilibrium (%)
CC#CCC=O	CC#CC=CO	0.058	0.089	3
COCOC[N+](=O)[O-]	COCOC=[N+]([O-])O	0.660	0.653	<1